## Calculated conformers (gas phase, atoms numbered as in the SMILES, hydrogens last, ±0.1 kcal/mol)

### CN(C)c1occ(NNC(F)(F)F)c1S(=O)(=O)c1ccccc1

conformer	shape	relative energy (kcal/mol)
1	C1-N2-C4-O5 -140°; C6-C7-N8-N9 -14°; C7-N8-N9-C10 142°; N8-N9-C10-F11 55°; C7-C14-S15-O16 -19°; hydrogen bond N8-H···O16 2.02 Å	0.00
2	C1-N2-C4-O5 -18°; C6-C7-N8-N9 -19°; C7-N8-N9-C10 140°; N8-N9-C10-F11 -67°; C7-C14-S15-O16 -30°; hydrogen bond N8-H···O16 2.10 Å	0.16
3	C1-N2-C4-O5 -122°; C6-C7-N8-N9 -26°; C7-N8-N9-C10 -95°; N8-N9-C10-F11 68°; C7-C14-S15-O16 146°; hydrogen bond N8-H···O17 1.99 Å	0.29
4	C1-N2-C4-O5 13°; C6-C7-N8-N9 -25°; C7-N8-N9-C10 -96°; N8-N9-C10-F11 -55°; C7-C14-S15-O16 5°; hydrogen bond N8-H···O16 1.98 Å	0.40
5	C1-N2-C4-O5 125°; C6-C7-N8-N9 21°; C7-N8-N9-C10 -140°; N8-N9-C10-F11 -174°; C7-C14-S15-O16 -2°; hydrogen bond N8-H···O16 2.01 Å	1.27

### CN(C)c1occ2c1CCC[C@H](C(F)(F)F)C2

conformer	shape	relative energy (kcal/mol)
1	C1-N2-C4-O5 -69°; C11-C12-C13-F14 57°	0.00
2	C1-N2-C4-O5 -53°; C11-C12-C13-F14 -67°	2.36
3	C1-N2-C4-O5 81°; C11-C12-C13-F14 53°	2.38
4	C1-N2-C4-O5 -41°; C11-C12-C13-F14 55°	4.27
5	C1-N2-C4-O5 -162°; C11-C12-C13-F14 173°	4.55

### CN(C)c1occc1[C@](C)(c1cc2ncccc2[nH]1)[N+](=O)[O-]

conformer	shape	relative energy (kcal/mol)
1	C1-N2-C4-O5 67°; C7-C8-C9-C10 106°; C8-C9-C11-C12 114°; C8-C9-N20-O21 49°; hydrogen bond N19-H···O21 2.22 Å	0.00
2	C1-N2-C4-O5 -77°; C7-C8-C9-C10 12°; C8-C9-C11-C12 124°; C8-C9-N20-O21 134°	0.13
3	C1-N2-C4-O5 -82°; C7-C8-C9-C10 -112°; C8-C9-C11-C12 122°; C8-C9-N20-O21 -117°; hydrogen bond N19-H···O22 2.26 Å	1.11

### CN(C)c1onc(Br)c1S

conformer	shape	relative energy (kcal/mol)
1	C1-N2-C4-O5 149°; C7-C9-S10-H17 91°	0.00
2	C1-N2-C4-O5 -4°; C7-C9-S10-H17 86°	0.07

### CN(C)c1onc2c1C[C@H]([N+](=O)[O-])S[C@]2(Br)NC(=O)O

conformer	shape	relative energy (kcal/mol)
1	C1-N2-C4-O5 18°; C9-C10-N11-O12 -110°; S14-C15-N17-C18 57°; C15-N17-C18-O19 -13°; N17-C18-O20-H31 178°	0.00
2	C1-N2-C4-O5 -146°; C9-C10-N11-O12 -108°; S14-C15-N17-C18 55°; C15-N17-C18-O19 -14°; N17-C18-O20-H31 178°	0.17
3	C1-N2-C4-O5 -170°; C9-C10-N11-O12 -109°; S14-C15-N17-C18 56°; C15-N17-C18-O19 170°; N17-C18-O20-H31 -179°	1.12
4	C1-N2-C4-O5 171°; C9-C10-N11-O12 -81°; S14-C15-N17-C18 -176°; C15-N17-C18-O19 8°; N17-C18-O20-H31 -180°	3.58

### CN(C)c1onc2c1C[C@H]([N+](=O)[O-])S[C@@]2(Br)NC(=O)O

conformer	shape	relative energy (kcal/mol)
1	C1-N2-C4-O5 -128°; C9-C10-N11-O12 -9°; S14-C15-N17-C18 -53°; C15-N17-C18-O19 16°; N17-C18-O20-H31 -178°	0.00
2	C1-N2-C4-O5 173°; C9-C10-N11-O12 -33°; S14-C15-N17-C18 -53°; C15-N17-C18-O19 11°; N17-C18-O20-H31 -178°	0.86
3	C1-N2-C4-O5 1°; C9-C10-N11-O12 -118°; S14-C15-N17-C18 71°; C15-N17-C18-O19 0°; N17-C18-O20-H31 180°	1.09
4	C1-N2-C4-O5 -141°; C9-C10-N11-O12 76°; S14-C15-N17-C18 -59°; C15-N17-C18-O19 12°; N17-C18-O20-H31 -180°	1.68
5	C1-N2-C4-O5 172°; C9-C10-N11-O12 73°; S14-C15-N17-C18 -60°; C15-N17-C18-O19 13°; N17-C18-O20-H31 -180°	2.23